**Conformers of C1NC[C@@H]2[C@@H]3CCOCC[C@@H]3CO[C@@H]2N1, computed (gas phase, atoms numbered as in the SMILES, hydrogens last, ±0.004 eV)**

| conformer | shape | ΔE (eV) |
| --- | --- | --- |
| 1 | differs in other angles | 0.000 |
| 2 | differs in other angles | 0.247 |
| 3 | differs in other angles | 0.251 |
| 4 | differs in other angles | 0.315 |
| 5 | differs in other angles | 0.334 |